# Torsional energies (calculated, isolated molecules, the rest relaxed at each angle, atoms numbered as in the SMILES, hydrogens last, ±0.1 kcal/mol)

## CC(=O)C1=C[C@@H](S)C1

C1-C2-C4-C5 angle (degrees): energy (kcal/mol)
- 0: 0.0
- 30: 1.0
- 60: 3.7
- 90: 6.1
- 120: 4.5
- 150: 2.3
- 180: 1.5
- 210: 2.2
- 240: 4.2
- 270: 5.6
- 300: 3.4
- 330: 0.8

## C=CC[C@@H]1C=CCC1

C2-C3-C4-C5 angle (degrees): energy (kcal/mol)
- 0: 5.0
- 30: 2.9
- 60: 0.9
- 90: 2.8
- 120: 5.0
- 150: 2.6
- 180: 0.0
- 210: 1.6
- 240: 4.0
- 270: 2.2
- 300: 0.4
- 330: 2.6